# Enthalpies of homolysis, computed (isolated molecules, 298.15 K, some bonds left out, ±1.8 kJ/mol)

## BrCCC1CCC1

bond	radicals formed	enthalpy of homolysis (kJ/mol)
C-Br	bromine atom, [Br] + [CH2]CC1CCC1	299.7
C-C	[CH2]CBr + [CH]1CCC1	370.7
C-C	[CH2]Br + [CH2]C1CCC1	373.6
C-H	BrC[CH]C1CCC1 + hydrogen atom, [H]	401.6
C-H	BrCC[C]1CCC1 + hydrogen atom, [H]	413.2
C-H	Br[CH]CC1CCC1 + hydrogen atom, [H]	413.3
C-H	BrCCC1C[CH]C1 + hydrogen atom, [H]	418.9
C-H	BrCCC1[CH]CC1 + hydrogen atom, [H]	420.5

## C#CC(Br)CCl

bond	radicals formed	enthalpy of homolysis (kJ/mol)
C-Br	C#C[CH]CCl + bromine atom, [Br]	236.4
C-C	C#C[CH]Br + [CH2]Cl	317.5
C-Cl	C#CC([CH2])Br + chlorine atom, [Cl]	341.3
C-H	C#C[C](Br)CCl + hydrogen atom, [H]	365.7
C-H	C#CC(Br)[CH]Cl + hydrogen atom, [H]	401.9
C-C	[C]#C + ClC[CH]Br	501.1
C-H	[C]#CC(Br)CCl + hydrogen atom, [H]	560.9

## C#CC(Br)CO

bond	radicals formed	enthalpy of homolysis (kJ/mol)
C-Br	C#C[CH]CO + bromine atom, [Br]	247.5
C-C	C#C[CH]Br + [CH2]O	322.2
C-H	C#C[C](Br)CO + hydrogen atom, [H]	373.5
C-O	C#CC([CH2])Br + hydroxyl radical, [OH]	393.7
O-H	C#CC(Br)C[O] + hydrogen atom, [H]	449.9
C-C	[C]#C + OC[CH]Br	513.6
C-H	[C]#CC(Br)CO + hydrogen atom, [H]	560.2

## C#CCC(Br)CN

bond	radicals formed	enthalpy of homolysis (kJ/mol)
C-Br	C#CC[CH]CN + bromine atom, [Br]	304.8
C-C	C#C[CH2] + NC[CH]Br	328.6
C-C	C#CC[CH]Br + [CH2]N	352.6
C-N	C#CCC([CH2])Br + amino radical, [NH2]	356.5
C-H	C#CCC(Br)[CH]N + hydrogen atom, [H]	366.4
C-H	C#C[CH]C(Br)CN + hydrogen atom, [H]	371.1
C-H	C#CC[C](Br)CN + hydrogen atom, [H]	416.7
N-H	C#CCC(Br)C[NH] + hydrogen atom, [H]	423.6
C-C	[C]#C + [CH2]C(Br)CN	513.4
C-H	[C]#CCC(Br)CN + hydrogen atom, [H]	557.6

## C=C(C)C(Br)CCC

bond	radicals formed	enthalpy of homolysis (kJ/mol)
C-Br	C=C(C)[CH]CCC + bromine atom, [Br]	248.4
C-C	C=C(C)[CH]Br + [CH2]CC	323.7
C-H	C=C(C)[C](Br)CCC + hydrogen atom, [H]	362.1
C-C	[CH2]C(Br)C(=C)C + ethyl radical, [CH2]C	364.1
C-C	[CH2]CC(Br)C(=C)C + methyl radical, [CH3]	375.3
C-H	[CH2]C(=C)C(Br)CCC + hydrogen atom, [H]	375.8
C-C	C=[C]C + CCC[CH]Br	409.9
C-H	C=C(C)C(Br)C[CH]C + hydrogen atom, [H]	413.4
C-C	C=[C]C(Br)CCC + methyl radical, [CH3]	420.1
C-H	[CH2]CCC(Br)C(=C)C + hydrogen atom, [H]	424.2
C-H	[CH]=C(C)C(Br)CCC + hydrogen atom, [H]	470.1

## C=CC(Br)CC#N

bond	radicals formed	enthalpy of homolysis (kJ/mol)
C-Br	C=C[CH]CC#N + bromine atom, [Br]	235.1
C-C	C=C[CH]Br + [CH2]C#N	282.2
C-H	C=C[C](Br)CC#N + hydrogen atom, [H]	363.3
C-H	C=CC(Br)[CH]C#N + hydrogen atom, [H]	387.1
C-C	vinyl radical, [CH]=C + N#CC[CH]Br	421.2
C-H	C=[C]C(Br)CC#N + hydrogen atom, [H]	452.8
C-H	[CH]=CC(Br)CC#N + hydrogen atom, [H]	469.0
C-C	[CH2]C(Br)C=C + [C]#N	488.2

## C=CC(C)Br

bond	radicals formed	enthalpy of homolysis (kJ/mol)
C-Br	C=C[CH]C + bromine atom, [Br]	236.1
C-C	C=C[CH]Br + methyl radical, [CH3]	319.2
C-H	C=C[C](C)Br + hydrogen atom, [H]	355.7
C-C	vinyl radical, [CH]=C + C[CH]Br	416.5
C-H	[CH2]C(Br)C=C + hydrogen atom, [H]	416.6
C-H	C=[C]C(C)Br + hydrogen atom, [H]	460.6
C-H	[CH]=CC(C)Br + hydrogen atom, [H]	467.0

## C=CCC(Br)C=C

bond	radicals formed	enthalpy of homolysis (kJ/mol)
C-Br	C=C[CH]CC=C + bromine atom, [Br]	239.8
C-C	allyl radical, [CH2]C=C + C=C[CH]Br	256.0
C-H	C=C[CH]C(Br)C=C + hydrogen atom, [H]	356.1
C-H	C=CC[C](Br)C=C + hydrogen atom, [H]	357.5
C-C	vinyl radical, [CH]=C + [CH2]C(Br)C=C	410.9
C-C	C=CC[CH]Br + vinyl radical, [CH]=C	418.4
C-H	C=[C]C(Br)CC=C + hydrogen atom, [H]	449.2
C-H	C=[C]CC(Br)C=C + hydrogen atom, [H]	453.5
C-H	[CH]=CCC(Br)C=C + hydrogen atom, [H]	465.0
C-H	[CH]=CC(Br)CC=C + hydrogen atom, [H]	467.3